Calculated positions (Å), relaxed molecules. Atoms in the order of the SMILES, hydrogens last

C1: at (-2.038, -0.764, 1.511)
C2: at (-1.737, 0.093, 0.308)
O3: at (-2.608, 0.712, -0.278)
C4: at (-0.345, 0.163, -0.137)
C5: at (0.776, -0.448, 0.364)
C6: at (1.960, -0.128, -0.341)
C7: at (1.701, 0.733, -1.373)
O8: at (2.643, 1.209, -2.216)
S9: at (0.036, 1.156, -1.501)
H10: at (-3.104, -0.722, 1.711)
H11: at (-1.738, -1.794, 1.329)
H12: at (-1.486, -0.404, 2.379)
H13: at (0.747, -1.109, 1.217)
H14: at (2.946, -0.498, -0.116)
H15: at (2.246, 1.800, -2.859)

Bonds of each atom but hydrogen, with their lengths:
C1: C2 1.507, H10 1.085, H11 1.088, H12 1.090
C2: C1 1.507, O3 1.219, C4 1.463
O3: C2 1.219
C4: C2 1.463, C5 1.371, S9 1.730
C5: C4 1.371, C6 1.415, H13 1.080
C6: C5 1.415, C7 1.369, H14 1.077
C7: C6 1.369, O8 1.351, S9 1.723
O8: C7 1.351, H15 0.959
S9: C4 1.730, C7 1.723

Double bond: C2=O3
Aromatic bonds: C4:C5, C4:S9, C5:C6, C6:C7, C7:S9

SMILES: CC(=O)c1ccc(O)s1

---

C1: at (-0.549, 1.692, -1.764)
S2: at (0.385, 0.200, -1.722)
O3: at (1.582, 0.402, -2.478)
O4: at (-0.499, -0.890, -2.054)
C5: at (0.879, -0.023, -0.019)
C6: at (-0.132, -0.761, 0.868)
O7: at (-0.382, -2.060, 0.410)
C8: at (-1.395, 0.015, 0.967)
N9: at (-2.375, 0.625, 1.012)
C10: at (0.447, -0.966, 2.269)
Cl11: at (0.793, 0.567, 3.089)
H12: at (0.094, 2.515, -1.467)
H13: at (-1.420, 1.606, -1.120)
H14: at (-0.850, 1.805, -2.803)
H15: at (1.779, -0.635, -0.092)
H16: at (1.143, 0.952, 0.389)
H17: at (-0.605, -1.997, -0.533)
H18: at (1.371, -1.528, 2.181)
H19: at (-0.269, -1.519, 2.868)

Bonds of each atom but hydrogen, with their lengths:
C1: S2 1.761, H12 1.086, H13 1.087, H14 1.088
S2: C1 1.761, O3 1.430, O4 1.442, C5 1.787
O3: S2 1.430
O4: S2 1.442
C5: S2 1.787, C6 1.534, H15 1.091, H16 1.089
C6: C5 1.534, O7 1.400, C8 1.486, C10 1.530
O7: C6 1.400, H17 0.971
C8: C6 1.486, N9 1.155
N9: C8 1.155
C10: C6 1.530, Cl11 1.773, H18 1.085, H19 1.085
Cl11: C10 1.773

Double bonds: S2=O3, S2=O4
Triple bond: C8#N9

SMILES: CS(=O)(=O)C[C@](O)(C#N)CCl

---

C1: at (2.488, 2.357, -0.840)
C2: at (1.610, 1.287, -1.487)
C3: at (1.612, 0.021, -0.691)
C4: at (0.563, -0.551, -0.075)
C5: at (-0.802, -0.061, -0.085)
C6: at (-1.808, -0.661, 0.568)
O7: at (-1.623, -1.778, 1.315)
C8: at (-2.823, -2.350, 1.803)
H9: at (2.104, 2.623, 0.144)
H10: at (2.525, 3.260, -1.449)
H11: at (3.508, 1.995, -0.711)
H12: at (1.988, 1.077, -2.491)
H13: at (0.597, 1.667, -1.610)
H14: at (2.577, -0.465, -0.589)
H15: at (0.731, -1.463, 0.482)
H16: at (-1.056, 0.834, -0.633)
H17: at (-2.821, -0.274, 0.541)
H18: at (-2.539, -3.188, 2.430)
H19: at (-3.447, -2.706, 0.981)
H20: at (-3.384, -1.627, 2.397)

Bonds of each atom but hydrogen, with their lengths:
C1: C2 1.528, H9 1.089, H10 1.090, H11 1.090
C2: C1 1.528, C3 1.495, H12 1.093, H13 1.089
C3: C2 1.495, C4 1.344, H14 1.085
C4: C3 1.344, C5 1.450, H15 1.082
C5: C4 1.450, C6 1.341, H16 1.080
C6: C5 1.341, O7 1.356, H17 1.085
O7: C6 1.356, C8 1.416
C8: O7 1.416, H18 1.084, H19 1.092, H20 1.091

Double bonds: C3=C4, C5=C6

SMILES: CC/C=C\C=C/OC

---

C1: at (-0.304, 1.434, 1.392)
C2: at (-0.019, 1.179, 0.112)
C3: at (0.115, -0.138, -0.510)
C4: at (0.409, -0.280, -1.807)
C5: at (-0.087, -1.362, 0.339)
F6: at (0.781, -1.403, 1.359)
F7: at (0.069, -2.494, -0.350)
F8: at (-1.316, -1.394, 0.871)
H9: at (-0.471, 0.654, 2.118)
H10: at (-0.378, 2.455, 1.736)
H11: at (0.137, 2.007, -0.567)
H12: at (0.508, -1.250, -2.265)
H13: at (0.555, 0.593, -2.426)

Bonds of each atom but hydrogen, with their lengths:
C1: C2 1.336, H9 1.079, H10 1.080
C2: C1 1.336, C3 1.463, H11 1.082
C3: C2 1.463, C4 1.337, C5 1.503
C4: C3 1.337, H12 1.077, H13 1.080
C5: C3 1.503, F6 1.340, F7 1.334, F8 1.340
F6: C5 1.340
F7: C5 1.334
F8: C5 1.340

Double bonds: C1=C2, C3=C4

SMILES: C=CC(=C)C(F)(F)F

---

C1: at (-2.655, 1.325, 1.923)
C2: at (-1.636, 1.546, 1.319)
C3: at (-0.386, 1.779, 0.593)
C4: at (0.791, 1.097, 1.244)
C5: at (1.372, -0.057, 0.888)
C6: at (1.001, -1.007, -0.166)
C7: at (1.864, -1.961, -0.541)
C8: at (-0.361, -0.961, -0.767)
C9: at (-0.575, -0.573, -2.167)
O10: at (-0.647, -1.939, -1.763)
H11: at (-3.553, 1.136, 2.456)
H12: at (-0.197, 2.853, 0.563)
H13: at (-0.505, 1.454, -0.439)
H14: at (1.211, 1.622, 2.093)
H15: at (2.244, -0.355, 1.458)
H16: at (2.847, -2.020, -0.095)
H17: at (1.591, -2.687, -1.293)
H18: at (-1.177, -0.793, -0.072)
H19: at (-1.519, -0.133, -2.466)
H20: at (0.291, -0.324, -2.767)

Bonds of each atom but hydrogen, with their lengths:
C1: C2 1.205, H11 1.061
C2: C1 1.205, C3 1.464
C3: C2 1.464, C4 1.508, H12 1.091, H13 1.088
C4: C3 1.508, C5 1.340, H14 1.083
C5: C4 1.340, C6 1.467, H15 1.084
C6: C5 1.467, C7 1.340, C8 1.489
C7: C6 1.340, H16 1.081, H17 1.080
C8: C6 1.489, C9 1.468, O10 1.425, H18 1.085
C9: C8 1.468, O10 1.426, H19 1.084, H20 1.083
O10: C8 1.425, C9 1.426

Double bonds: C4=C5, C6=C7
Triple bond: C1#C2

SMILES: C#CC/C=C\C(=C)[C@H]1CO1

---

O1: at (2.364, 0.619, 0.047)
C2: at (2.183, 0.015, -0.973)
O3: at (3.145, -0.275, -1.861)
C4: at (0.849, -0.523, -1.438)
N5: at (-0.178, -0.225, -0.465)
C6: at (-0.295, -1.082, 0.621)
O7: at (0.362, -2.093, 0.689)
C8: at (-1.289, -0.712, 1.689)
C9: at (-1.980, 0.617, 1.572)
O10: at (-2.766, 1.024, 2.392)
N11: at (-1.657, 1.357, 0.455)
C12: at (-0.769, 1.031, -0.550)
O13: at (-0.538, 1.791, -1.459)
H14: at (3.968, 0.093, -1.514)
H15: at (0.923, -1.600, -1.556)
H16: at (0.591, -0.064, -2.387)
H17: at (-0.774, -0.746, 2.647)
H18: at (-2.051, -1.490, 1.724)
H19: at (-2.088, 2.265, 0.365)

Bonds of each atom but hydrogen, with their lengths:
O1: C2 1.199
C2: O1 1.199, O3 1.341, C4 1.512
O3: C2 1.341, H14 0.966
C4: C2 1.512, N5 1.446, H15 1.086, H16 1.085
N5: C4 1.446, C6 1.388, C12 1.391
C6: N5 1.388, O7 1.208, C8 1.505
O7: C6 1.208
C8: C6 1.505, C9 1.502, H17 1.088, H18 1.090
C9: C8 1.502, O10 1.207, N11 1.378
O10: C9 1.207
N11: C9 1.378, C12 1.380, H19 1.009
C12: N5 1.391, N11 1.380, O13 1.207
O13: C12 1.207

Double bonds: O1=C2, C6=O7, C9=O10, C12=O13

SMILES: O=C(O)CN1C(=O)CC(=O)NC1=O

---

C1: at (3.134, 1.521, 1.563)
C2: at (2.277, 0.733, 0.893)
C3: at (2.752, -0.475, 0.140)
C4: at (0.854, 1.042, 0.892)
C5: at (-0.092, 0.327, 0.251)
C6: at (-1.496, 0.668, 0.274)
C7: at (-2.451, -0.041, -0.346)
O8: at (-2.169, -1.174, -1.037)
C9: at (-3.254, -1.668, -1.802)
H10: at (2.783, 2.388, 2.106)
H11: at (4.194, 1.313, 1.578)
H12: at (3.832, -0.576, 0.217)
H13: at (2.292, -1.383, 0.532)
H14: at (2.485, -0.408, -0.915)
H15: at (0.553, 1.919, 1.458)
H16: at (0.186, -0.552, -0.317)
H17: at (-1.812, 1.542, 0.826)
H18: at (-3.496, 0.245, -0.308)
H19: at (-2.925, -2.603, -2.243)
H20: at (-3.522, -0.968, -2.593)
H21: at (-4.123, -1.853, -1.169)

Bonds of each atom but hydrogen, with their lengths:
C1: C2 1.343, H10 1.082, H11 1.080
C2: C1 1.343, C3 1.501, C4 1.456
C3: C2 1.501, H12 1.087, H13 1.091, H14 1.090
C4: C2 1.456, C5 1.348, H15 1.086
C5: C4 1.348, C6 1.445, H16 1.083
C6: C5 1.445, C7 1.341, H17 1.081
C7: C6 1.341, O8 1.357, H18 1.084
O8: C7 1.357, C9 1.417
C9: O8 1.417, H19 1.085, H20 1.090, H21 1.091

Double bonds: C1=C2, C4=C5, C6=C7

SMILES: C=C(C)/C=C/C=C\OC

---

C1: at (1.403, -0.829, -1.760)
C2: at (1.049, 0.441, -1.535)
N3: at (0.290, 0.922, -0.473)
C4: at (0.131, 0.104, 0.707)
C5: at (-0.940, -0.947, 0.562)
C6: at (-1.809, -1.007, -0.443)
C7: at (-0.260, 0.981, 1.885)
Cl8: at (1.009, 2.178, 2.279)
H9: at (1.971, -1.066, -2.644)
H10: at (1.124, -1.637, -1.103)
H11: at (1.328, 1.214, -2.238)
H12: at (0.513, 1.879, -0.249)
H13: at (1.079, -0.397, 0.950)
H14: at (-0.979, -1.680, 1.361)
H15: at (-2.562, -1.780, -0.478)
H16: at (-1.766, -0.294, -1.253)
H17: at (-1.165, 1.538, 1.658)
H18: at (-0.414, 0.379, 2.775)

Bonds of each atom but hydrogen, with their lengths:
C1: C2 1.337, H9 1.077, H10 1.078
C2: C1 1.337, N3 1.391, H11 1.081
N3: C2 1.391, C4 1.445, H12 1.008
C4: N3 1.445, C5 1.508, C7 1.520, H13 1.099
C5: C4 1.508, C6 1.330, H14 1.085
C6: C5 1.330, H15 1.080, H16 1.080
C7: C4 1.520, Cl8 1.788, H17 1.087, H18 1.085
Cl8: C7 1.788

Double bonds: C1=C2, C5=C6

SMILES: C=CN[C@H](C=C)CCl